Deprotonation enthalpies of NC(=S)Cc1ccncc1 (calculated, isolated molecules, 298.15 K, from a machine-learned potential, ±2 kJ/mol)

| ion formed | atom | deprotonation enthalpy (kJ/mol) |
| --- | --- | --- |
| [NH-]C(=S)Cc1ccncc1 | N | 1413 |